Reaction thermochemistry, computed (isolated molecules, 298.15 K, ±0.6 kcal/mol)

reaction	type	heat of reaction (kcal/mol)	ΔG (kcal/mol)
CSCC=CC(O)CF -> CSCC=CC(=O)CF + hydrogen ([H][H])	reverse of the hydrogenation of the C=O bond	15.7	6.5
CSCCC(Cl)C(=O)CN -> CSCC=CC(=O)CN + hydrogen chloride (Cl)	reverse of the addition of hydrogen chloride to the C=C bond	11.3	-1.2